Calculated conformers of CN(CS(C)(=O)=O)C(=O)CC(=O)O (gas phase, atoms numbered as in the SMILES, hydrogens last, from a machine-learned potential, ±0.4 kJ/mol)

conformer: shape | energy above the lowest (kJ/mol)
1: C1-N2-C3-S4 86°; N2-C3-S4-C5 70°; C1-N2-C8-O9 -179°; N2-C8-C10-C11 171°; C8-C10-C11-O12 -172°; hydrogen bond O13-H···O9 1.67 Å | 0.0
2: C1-N2-C3-S4 79°; N2-C3-S4-C5 71°; C1-N2-C8-O9 -176°; N2-C8-C10-C11 -171°; C8-C10-C11-O12 170°; hydrogen bond O13-H···O9 1.68 Å | 0.6
3: C1-N2-C3-S4 81°; N2-C3-S4-C5 68°; C1-N2-C8-O9 -176°; N2-C8-C10-C11 -64°; C8-C10-C11-O12 144° | 1.7
4: C1-N2-C3-S4 81°; N2-C3-S4-C5 73°; C1-N2-C8-O9 -177°; N2-C8-C10-C11 81°; C8-C10-C11-O12 -20° | 4.1
5: C1-N2-C3-S4 -86°; N2-C3-S4-C5 -69°; C1-N2-C8-O9 179°; N2-C8-C10-C11 -179°; C8-C10-C11-O12 -96° | 6.5